## Electron affinities of radicals (calculated, isolated molecules, 298.15 K, ±0.4 kcal/mol)

radical	anion	electron affinity (kcal/mol)
N#C[C](N)CN	N#C[C-](N)CN	23.9
[O]Nc1cnoc1	[O-]Nc1cnoc1	25.0
O[N]c1cnoc1	O[N-]c1cnoc1	27.2
N#CC(N)C[NH]	N#CC(N)C[NH-]	35.9
CO[CH]C(=O)OOC	CO[CH-]C(=O)OOC	38.3
N#CC([NH])CN	N#CC([NH-])CN	43.5
CS(=O)(=O)CCO[O]	CS(=O)(=O)CCO[O-]	50.6
[NH]C=[O+][O-]	[NH-]C=[O+][O-]	53.7
[CH2]S(=O)(=O)CSC(C)=O	[CH2-]S(=O)(=O)CSC(C)=O	57.2
CS(=O)(=O)[CH]COO	CS(=O)(=O)[CH-]COO	59.1
CC(=O)S[CH]S(C)(=O)=O	CC(=O)S[CH-]S(C)(=O)=O	59.7
[CH2]S(=O)(=O)CCOO	[CH2-]S(=O)(=O)CCOO	61.8
[CH2]C(=O)SCS(C)(=O)=O	[CH2-]C(=O)SCS(C)(=O)=O	66.7
[C]#CCC=CCCl	[C-]#CCC=CCCl	72.1